Bond lengths and angles (calculated, gas phase, atoms numbered as in the SMILES, hydrogens last)

C/C=N\Cc1ccccc1:

bond: length (Å)
- C1-C2: 1.504
- C2=N3: 1.272
- N3-C4: 1.462
- C4-C5: 1.510
- C5:C6: 1.393
- C6:C7: 1.392
- C7:C8: 1.389
- C8:C9: 1.391
- C9:C10: 1.390
- C10:C5: 1.395

angle: value (degrees)
- C1-C2-N3: 127.6
- C2-N3-C4: 117.4
- N3-C4-C5: 112.1
- C4-C5-C6: 120.2
- C4-C5-C10: 120.8
- C6-C5-C10: 118.9
- C5-C6-C7: 120.7
- C6-C7-C8: 120.0
- C7-C8-C9: 119.6
- C8-C9-C10: 120.3
- C9-C10-C5: 120.4

C=CO[C@@H](/C=C/C(=O)O)CCl:

bond: length (Å)
- C1=C2: 1.333
- C2-O3: 1.360
- O3-C4: 1.416
- C4-C5: 1.492
- C5=C6: 1.332
- C6-C7: 1.477
- C7=O8: 1.205
- C7-O9: 1.350
- C4-C10: 1.528
- C10-Cl11: 1.780

angle: value (degrees)
- C1-C2-O3: 128.5
- C2-O3-C4: 117.1
- O3-C4-C5: 109.1
- O3-C4-C10: 108.7
- C5-C4-C10: 111.3
- C4-C5-C6: 124.6
- C5-C6-C7: 119.4
- C6-C7-O8: 126.1
- C6-C7-O9: 111.3
- O8-C7-O9: 122.6
- C4-C10-Cl11: 110.4

C#CCCc1cccc(Cl)c1:

bond: length (Å)
- C1#C2: 1.205
- C2-C3: 1.461
- C3-C4: 1.536
- C4-C5: 1.503
- C5:C6: 1.394
- C6:C7: 1.390
- C7:C8: 1.390
- C8:C9: 1.388
- C9-Cl10: 1.732
- C9:C11: 1.388
- C11:C5: 1.394

angle: value (degrees)
- C1-C2-C3: 178.0
- C2-C3-C4: 111.9
- C3-C4-C5: 111.3
- C4-C5-C6: 120.7
- C4-C5-C11: 120.3
- C6-C5-C11: 119.0
- C5-C6-C7: 120.7
- C6-C7-C8: 120.5
- C7-C8-C9: 118.6
- C8-C9-Cl10: 119.3
- C8-C9-C11: 121.5
- Cl10-C9-C11: 119.2
- C9-C11-C5: 119.8

COC(=O)c1ccc2cccc(S(=O)(=O)c3nnon3)c2c1:

bond: length (Å)
- C1-O2: 1.433
- O2-C3: 1.337
- C3=O4: 1.207
- C3-C5: 1.490
- C5:C6: 1.412
- C6:C7: 1.367
- C7:C8: 1.417
- C8:C9: 1.417
- C9:C10: 1.369
- C10:C11: 1.409
- C11:C12: 1.374
- C12-S13: 1.757
- S13=O14: 1.423
- S13=O15: 1.425
- S13-C16: 1.780
- C16:N17: 1.381
- N17:N18: 1.251
- N18:O19: 1.406
- O19:N20: 1.348
- C12:C21: 1.430
- C21:C22: 1.417
- C22:C5: 1.375
- C21:C8: 1.421
- N20:C16: 1.297

angle: value (degrees)
- C1-O2-C3: 114.5
- O2-C3-O4: 123.9
- O2-C3-C5: 112.5
- O4-C3-C5: 123.6
- C3-C5-C6: 117.5
- C3-C5-C22: 121.4
- C6-C5-C22: 121.1
- C5-C6-C7: 119.7
- C6-C7-C8: 120.8
- C7-C8-C9: 120.6
- C7-C8-C21: 119.5
- C9-C8-C21: 119.9
- C8-C9-C10: 121.3
- C9-C10-C11: 119.8

N[C@@H]1CCC[C@@H]1S(=O)(=O)[C@@H]1CCC[C@H](CCO)CC1:

bond: length (Å)
- N1-C2: 1.447
- C2-C3: 1.527
- C3-C4: 1.521
- C4-C5: 1.530
- C5-C6: 1.538
- C6-S7: 1.781
- S7=O8: 1.441
- S7=O9: 1.443
- S7-C10: 1.796
- C10-C11: 1.530
- C11-C12: 1.530
- C12-C13: 1.529
- C13-C14: 1.535
- C14-C15: 1.530
- C15-C16: 1.522
- C16-O17: 1.425
- C14-C18: 1.531
- C18-C19: 1.533
- C6-C2: 1.584
- C19-C10: 1.527

angle: value (degrees)
- N1-C2-C3: 111.6
- N1-C2-C6: 120.3
- C3-C2-C6: 103.6
- C2-C3-C4: 104.3
- C3-C4-C5: 102.6
- C4-C5-C6: 104.2
- C5-C6-S7: 112.3
- C5-C6-C2: 106.2
- S7-C6-C2: 111.7
- C6-S7-O8: 108.3
- C6-S7-O9: 107.7
- C6-S7-C10: 105.5
- O8-S7-O9: 119.2
- O8-S7-C10: 107.8

N[C@@H]1CCC[C@@H]1S(=O)(=O)[C@H]1CCC[C@H](CCO)CC1:

bond: length (Å)
- N1-C2: 1.455
- C2-C3: 1.527
- C3-C4: 1.528
- C4-C5: 1.543
- C5-C6: 1.545
- C6-S7: 1.782
- S7=O8: 1.440
- S7=O9: 1.441
- S7-C10: 1.795
- C10-C11: 1.533
- C11-C12: 1.530
- C12-C13: 1.527
- C13-C14: 1.527
- C14-C15: 1.531
- C15-C16: 1.517
- C16-O17: 1.425
- C14-C18: 1.531
- C18-C19: 1.531
- C6-C2: 1.557
- C19-C10: 1.530

angle: value (degrees)
- N1-C2-C3: 110.3
- N1-C2-C6: 116.7
- C3-C2-C6: 100.5
- C2-C3-C4: 103.6
- C3-C4-C5: 104.4
- C4-C5-C6: 105.0
- C5-C6-S7: 113.9
- C5-C6-C2: 106.6
- S7-C6-C2: 111.8
- C6-S7-O8: 108.5
- C6-S7-O9: 107.7
- C6-S7-C10: 104.7
- O8-S7-O9: 118.8
- O8-S7-C10: 107.6